Heats of reaction, calculated (isolated molecules, 298.15 K, from a machine-learned potential, ±0.6 kcal/mol)

reaction: type, heat of reaction (kcal/mol), Gibbs energy of reaction (kcal/mol), log10 K
- C#CCC(Cl)CS(C)(=O)=O + Cl (hydrogen chloride) → C#CCCCS(C)(=O)=O + ClCl (chlorine): reverse of the chlorination of a saturated carbon, 28.8, 27.8, -20.4
- 2 CCC1CC1 (ethylcyclopropane) → C(CC1CC1)CC1CC1 + C (methane): reverse of the exchange of groups with methane, -2.8, -0.5, 0.4
- C=C(C)CC + CC (ethane) → C=C(C)CCC + C (methane): reverse of the exchange of groups with methane, -2.6, -1.9, 1.4